# (BeO)4 clusters by shape (from a machine-learned potential, ±0.017 eV), computed

| shape | neighbours per atom | length × width × height (Å) | energy above the lowest (eV) |
| --- | --- | --- | --- |
| flat ring | 2.0 | 3.3 × 3.3 × 0.0 | 0.00 |
| cube | 3.0 | 1.9 × 1.9 × 1.8 | 1.66 |

Lowest (Å):
8
Be4O4
O       2.151      0.837      0.514
Be     -1.042      1.911      1.018
Be     -0.973     -0.476      0.839
Be      1.334      2.002      0.705
O       0.124      2.744      0.921
O       0.236     -1.219      0.623
Be      1.401     -0.387      0.526
O      -1.791      0.687      1.031

# (MgO)16 clusters by shape (machine-learned potential, ±0.017 eV)

| shape | neighbours per atom | length × width × height (Å) | energy above the lowest of the shapes tried (eV) |
| --- | --- | --- | --- |
| stack of 4 rings of 8 atoms | 3.5 | 6.0 × 4.9 × 4.9 | 0.81 |
| block of 2 × 4 × 4 atoms | 4.0 | 6.1 × 6.1 × 2.2 | 0.00 |
| hollow cage | 3.0 | 6.5 × 6.0 × 6.0 | 1.48 |

Lowest (Å):
atom,x,y,z
Mg,0.175,0.288,0.290
O,-0.029,0.127,2.197
Mg,0.043,0.191,4.160
O,0.041,0.219,6.121
O,-0.025,2.195,0.123
Mg,-0.027,2.179,2.176
O,-0.048,2.184,4.150
Mg,0.038,2.180,6.142
Mg,0.050,4.158,0.182
O,-0.045,4.154,2.174
Mg,-0.028,4.158,4.148
O,-0.037,4.143,6.201
O,0.052,6.119,0.204
Mg,0.046,6.146,2.164
O,-0.033,6.211,4.127
Mg,0.163,6.050,6.034
O,2.065,0.211,0.216
Mg,2.064,0.189,2.177
O,2.135,0.130,4.141
Mg,1.931,0.297,6.047
Mg,2.067,2.171,0.189
O,2.155,2.182,2.181
Mg,2.132,2.182,4.156
O,2.130,2.204,6.208
O,2.142,4.134,0.124
Mg,2.136,4.156,2.177
O,2.151,4.157,4.151
Mg,2.055,4.167,6.144
Mg,1.941,6.041,0.285
O,2.139,6.208,2.192
Mg,2.060,6.150,4.155
O,2.053,6.128,6.116